# Calculated geometry (gas phase, Å, at the energy minimum)

## C=CCc1cncs1, C6H7NS

Rotational constants (GHz): 4.294, 1.134, 0.947

15
C=CCc1cncs1
C 0.5817 0.3315 2.7480
C 0.9182 -0.0094 1.5059
C 0.0762 -0.8809 0.6206
C -0.2892 -0.2164 -0.6714
C -0.0416 -0.6412 -1.9435
N -0.4945 0.1640 -2.9603
C -1.0879 1.2076 -2.4619
S -1.1300 1.2838 -0.7425
H 1.2190 0.9620 3.3502
H -0.3410 -0.0165 3.1938
H 1.8435 0.3578 1.0767
H 0.6211 -1.7935 0.3692
H -0.8235 -1.1817 1.1601
H 0.4770 -1.5564 -2.1851
H -1.5291 1.9892 -3.0598

## CC(=O)Oc1cncs1, C5H5NO2S

Rotational constants (GHz): 3.625, 0.907, 0.729

14
CC(=O)Oc1cncs1
C 1.3317 -1.4432 2.0578
C 0.9595 -0.9530 0.6937
O 1.4513 -1.2828 -0.3451
O -0.0560 -0.0433 0.8010
C -0.5728 0.5550 -0.3172
C -0.2987 0.4633 -1.6504
N -1.0875 1.2698 -2.4409
C -1.9292 1.9473 -1.7239
S -1.8486 1.6752 -0.0243
H 1.6438 -0.6039 2.6752
H 2.1357 -2.1641 1.9704
H 0.4660 -1.8998 2.5321
H 0.4500 -0.1626 -2.0959
H -2.6452 2.6422 -2.1327

## CS(=O)(=O)c1cncs1, C4H5NO2S2

Rotational constants (GHz): 2.535, 0.935, 0.806

14
CS(=O)(=O)c1cncs1
C -2.1363 0.0192 0.5171
S -0.9166 -1.1470 0.0011
O -0.6243 -2.0002 1.1105
O -1.3248 -1.6801 -1.2618
C 0.5038 -0.1653 -0.2668
C 1.5279 0.0268 0.6186
N 2.5350 0.8387 0.1776
C 2.2710 1.2553 -1.0303
S 0.8036 0.6899 -1.7200
H -2.3003 0.7386 -0.2801
H -1.7996 0.5035 1.4288
H -3.0394 -0.5594 0.6995
H 1.5755 -0.4261 1.5957
H 2.9246 1.9062 -1.5899

## Cc1cncs1, C4H5NS

Rotational constants (GHz): 5.435, 3.191, 2.036

11
Cc1cncs1
C 0.8861 1.1269 -1.0496
C 0.2106 0.1377 -0.1586
C -1.0954 0.1009 0.2311
N -1.4614 -0.9271 1.0668
C -0.4324 -1.6792 1.3175
S 1.0356 -1.1909 0.5596
H 0.1634 1.8733 -1.3726
H 1.6968 1.6397 -0.5341
H 1.3003 0.6489 -1.9361
H -1.8384 0.8214 -0.0749
H -0.4651 -2.5516 1.9509

## Clc1cncs1, C3H2ClNS

Rotational constants (GHz): 5.532, 1.899, 1.414

8
Clc1cncs1
Cl -0.0733 -2.6857 -0.6018
C 0.0297 -1.0371 -0.1754
C -0.6821 -0.0007 -0.6983
N -0.3935 1.2275 -0.1604
C 0.5232 1.1174 0.7554
S 1.1085 -0.4779 1.0378
H -1.4237 -0.0957 -1.4745
H 0.9110 1.9521 1.3172

## FC(F)(F)c1cncs1, C4H2F3NS

Rotational constants (GHz): 2.825, 1.078, 0.902

11
FC(F)(F)c1cncs1
F -0.9432 -0.5040 -2.2358
C 0.1172 -0.8476 -1.5043
F 0.1055 -2.1789 -1.3734
F 1.2126 -0.5399 -2.2077
C 0.0922 -0.1590 -0.1857
C -0.8552 0.7078 0.2710
N -0.6368 1.2072 1.5273
C 0.4676 0.7182 2.0117
S 1.3166 -0.3743 0.9917
H -1.7293 1.0070 -0.2835
H 0.8529 0.9636 2.9887